Calculated electron affinities of radicals (isolated molecules, 298.15 K, ±0.5 kcal/mol)

| radical | anion | electron affinity (kcal/mol) |
| --- | --- | --- |
| [C]#CCC[N+](C)(C)[O-] | [C-]#CCC[N+](C)(C)[O-] | 78.0 |
| [CH2]C(=O)CC[N+](C)(C)[O-] | [CH2-]C(=O)CC[N+](C)(C)[O-] | 50.8 |
| CC(=O)[CH]C[N+](C)(C)[O-] | CC(=O)[CH-]C[N+](C)(C)[O-] | 56.9 |